Electron affinities of radicals (computed, isolated molecules, 298.15 K, ±2 kJ/mol):

radical,anion,electron affinity (kJ/mol)
CC[CH]S(=O)(=O)C1CC1,CC[CH-]S(=O)(=O)C1CC1,187
CCCS(=O)(=O)[C]1CC1,CCCS(=O)(=O)[C-]1CC1,207